Calculated enthalpies of isomers (isolated molecules, 298.15 K)

**C11H18O3 (±1 kJ/mol)**

isomer: ΔH relative to the lowest isomer listed (kJ/mol)
C=C[C@@H](COC)C[C@H](C=C)C(=O)OC: 0
C=C[C@@H](COC)C[C@@H](C=C)C(=O)OC: 3

**C6H9NO4 (±0.9 kJ/mol)**

CC(=O)O/C=C/C(=O)OCN: 0
CC(=O)O/C=C\C(=O)OCN: 15

**C15H25N3O3Si (±1.3 kJ/mol)**

CO[C@@]1(/C=N\c2ccnnc2CCO)OCC[C@H]1[Si](C)(C)C: 0
CO[C@@]1(/C=N/c2ccnnc2CCO)OCC[C@H]1[Si](C)(C)C: 1
CO[C@@]1(/C=N/c2ccnnc2CCO)OCC[C@@H]1[Si](C)(C)C: 6
CO[C@@]1(/C=N\c2ccnnc2CCO)OCC[C@@H]1[Si](C)(C)C: 21

**C6H11ClO3S (±0.9 kJ/mol)**

C[C@@]1(S(C)(=O)=O)CO[C@@H](Cl)C1: 0
C[C@@]1(S(C)(=O)=O)CO[C@H](Cl)C1: 4

**C7H11F3O2 (±2 kJ/mol)**

OC1(OC(F)(F)F)CCCCC1: 0
COC(=O)C[C@@H](C)CC(F)(F)F: 3
CC(C)(C)C(=O)COC(F)(F)F: 61
OCC[C@@H]1CC[C@@H](C(F)(F)F)O1: 73
O=CC[C@@H](CCCO)C(F)(F)F: 78
C=CC[C@@H](O)[C@@H](O)CC(F)(F)F: 100

**C18H30N2O3S (±4 kJ/mol)**

CS[C@@]1(NC(=O)C2(NC(C)=O)CCCC2)COC[C@@H]2CCCC[C@H]21: 0
COC(=O)[C@@]1(C(=O)N[C@@H]2CCCCNC2)C[C@H]2C[C@@H](SC)C[C@H]2C1: 47
CCN1COC[C@@H](S[C@H](C[C@H](O)c2ccccc2)OCCNC)C1: 246